Distorted molecules: computed positions (Å) and forces (eV/Å, ±0.009); atoms in the order of the SMILES, hydrogens last

# COC(CCC#N)(OC)OC

Energy above the relaxed shape: 0.612 eV

| atom | x (Å) | y (Å) | z (Å) | Fx (eV/Å) | Fy (eV/Å) | Fz (eV/Å) |
| --- | --- | --- | --- | --- | --- | --- |
| C1 | -2.331 | 0.768 | 0.421 | -0.012 | -0.004 | -0.025 |
| O2 | -1.394 | 0.496 | -0.609 | -0.013 | -0.031 | -0.006 |
| C3 | -0.077 | 0.272 | -0.179 | -0.108 | -0.326 | -0.367 |
| C4 | 0.019 | -0.882 | 0.813 | 0.036 | -0.003 | 0.012 |
| C5 | 1.478 | -1.230 | 1.106 | -0.014 | 0.023 | 0.021 |
| C6 | 1.577 | -2.359 | 2.029 | -0.009 | 0.056 | -0.042 |
| N7 | 1.625 | -3.258 | 2.754 | 0.004 | -0.051 | 0.045 |
| O8 | 0.456 | 1.379 | 0.461 | 0.014 | -0.052 | -0.045 |
| C9 | 0.528 | 2.556 | -0.340 | 0.009 | 0.039 | -0.004 |
| O10 | 0.675 | 0.054 | -1.331 | 0.742 | -0.090 | -0.967 |
| C11 | 0.296 | -0.983 | -2.288 | -6.729 | -0.257 | 7.726 |
| H12 | -1.942 | 1.506 | 1.122 | 0.005 | 0.005 | 0.004 |
| H13 | -3.214 | 1.165 | -0.070 | -0.002 | -0.002 | 0.008 |
| H14 | -2.605 | -0.139 | 0.963 | 0.001 | 0.005 | 0.004 |
| H15 | -0.479 | -0.594 | 1.736 | -0.003 | -0.006 | 0.007 |
| H16 | -0.507 | -1.745 | 0.409 | -0.009 | -0.014 | -0.024 |
| H17 | 1.983 | -0.369 | 1.542 | -0.006 | -0.014 | -0.007 |
| H18 | 2.002 | -1.483 | 0.187 | 0.001 | -0.002 | -0.017 |
| H19 | 1.253 | 2.437 | -1.140 | -0.007 | -0.005 | 0.010 |
| H20 | -0.446 | 2.795 | -0.766 | 0.000 | -0.004 | -0.003 |
| H21 | 0.840 | 3.350 | 0.332 | -0.007 | -0.014 | -0.004 |
| H22 | 0.895 | -0.994 | -3.031 | 4.146 | 0.129 | -4.856 |
| H23 | 0.247 | -1.955 | -1.692 | 0.459 | 0.857 | -1.147 |
| H24 | -0.798 | -0.786 | -2.530 | 1.500 | -0.238 | -0.325 |

# CC#CCNC(=O)[C@@H](N)COC

Energy above the relaxed shape: 0.353 eV

| atom | x (Å) | y (Å) | z (Å) | Fx (eV/Å) | Fy (eV/Å) | Fz (eV/Å) |
| --- | --- | --- | --- | --- | --- | --- |
| C1 | 4.233 | -0.466 | 2.947 | 0.601 | -0.792 | -0.269 |
| C2 | 2.795 | -0.537 | 2.745 | 1.070 | 0.228 | 0.471 |
| C3 | 1.607 | -0.608 | 2.643 | -0.703 | -0.093 | -0.374 |
| C4 | 0.187 | -0.684 | 2.409 | -1.936 | -1.128 | 1.439 |
| N5 | -0.247 | 0.116 | 1.315 | 0.241 | 1.087 | -2.033 |
| C6 | -1.413 | -0.128 | 0.647 | -0.078 | -0.211 | 1.166 |
| O7 | -2.239 | -0.953 | 1.035 | 0.523 | 0.347 | -0.454 |
| C8 | -1.652 | 0.745 | -0.578 | -0.890 | -0.770 | -0.202 |
| N9 | -0.729 | 1.837 | -0.646 | 0.195 | 1.424 | -0.404 |
| C10 | -1.473 | -0.141 | -1.807 | -0.526 | -1.415 | 1.212 |
| O11 | -1.747 | 0.582 | -2.953 | -0.489 | 1.046 | 0.759 |
| C12 | -1.549 | -0.175 | -4.065 | 1.370 | 0.708 | -3.138 |
| H13 | 4.727 | -1.105 | 2.191 | -0.093 | 0.496 | 0.258 |
| H14 | 4.628 | 0.543 | 2.892 | -0.095 | 0.091 | -0.181 |
| H15 | 4.544 | -0.874 | 3.912 | -0.298 | 0.062 | -0.027 |
| H16 | -0.383 | -0.331 | 3.315 | 0.656 | -0.442 | -0.522 |
| H17 | -0.185 | -1.748 | 2.255 | 0.618 | 1.167 | 0.094 |
| H18 | 0.384 | 0.804 | 0.870 | -0.632 | -0.765 | 0.476 |
| H19 | -2.724 | 1.034 | -0.547 | 0.498 | -0.047 | 0.054 |
| H20 | -0.723 | 2.191 | -1.607 | 0.084 | -0.209 | 0.420 |
| H21 | -1.055 | 2.625 | -0.079 | 0.192 | -0.450 | -0.180 |
| H22 | -0.455 | -0.541 | -1.821 | 0.269 | 0.133 | -0.097 |
| H23 | -2.146 | -1.042 | -1.708 | 0.410 | 0.865 | -0.101 |
| H24 | -1.774 | 0.446 | -4.980 | 0.115 | -0.440 | 1.029 |
| H25 | -2.163 | -1.043 | -4.149 | -0.527 | -0.810 | 0.351 |
| H26 | -0.476 | -0.459 | -4.187 | -0.579 | -0.081 | 0.251 |

# CC#C/C=C/C=C\C=C\C(=O)OC

Energy above the relaxed shape: 2.531 eV

| atom | x (Å) | y (Å) | z (Å) | Fx (eV/Å) | Fy (eV/Å) | Fz (eV/Å) |
| --- | --- | --- | --- | --- | --- | --- |
| C1 | -1.386 | 1.843 | 5.584 | -0.004 | 0.034 | 0.014 |
| C2 | -0.975 | 2.149 | 4.219 | 0.008 | -0.002 | 0.000 |
| C3 | -0.632 | 2.390 | 3.084 | 0.017 | -0.085 | -0.121 |
| C4 | -0.233 | 2.707 | 1.760 | 0.144 | 0.326 | -0.416 |
| C5 | -0.051 | 1.787 | 0.789 | -1.328 | -3.194 | 3.706 |
| C6 | 0.310 | 1.841 | -0.493 | 0.900 | 13.134 | 1.177 |
| C7 | 0.562 | 1.317 | -1.583 | 0.924 | -5.772 | -5.240 |
| C8 | 0.418 | -0.118 | -1.538 | 0.233 | -1.149 | -1.258 |
| C9 | 0.636 | -0.910 | -2.600 | -0.055 | -0.170 | 0.128 |
| C10 | 0.470 | -2.370 | -2.484 | 0.009 | 0.018 | -0.015 |
| O11 | 0.142 | -2.967 | -1.487 | 0.005 | 0.014 | -0.011 |
| O12 | 0.736 | -2.976 | -3.655 | 0.004 | -0.034 | -0.011 |
| C13 | 0.600 | -4.400 | -3.624 | 0.003 | 0.023 | -0.019 |
| H14 | -1.567 | 2.757 | 6.146 | 0.005 | -0.016 | -0.009 |
| H15 | -0.613 | 1.273 | 6.099 | -0.006 | 0.003 | -0.014 |
| H16 | -2.301 | 1.253 | 5.588 | 0.010 | -0.001 | -0.010 |
| H17 | -0.071 | 3.755 | 1.531 | 0.026 | 0.011 | -0.084 |
| H18 | -0.216 | 0.744 | 1.023 | -0.331 | -0.268 | 1.108 |
| H19 | 0.500 | 3.220 | -0.716 | -0.482 | -3.250 | 0.658 |
| H20 | 0.865 | 1.742 | -2.532 | -0.079 | 0.371 | 0.395 |
| H21 | 0.121 | -0.598 | -0.613 | 0.000 | 0.027 | 0.010 |
| H22 | 0.934 | -0.515 | -3.561 | 0.003 | 0.005 | 0.001 |
| H23 | 1.282 | -4.828 | -2.895 | 0.007 | -0.009 | 0.007 |
| H24 | -0.418 | -4.675 | -3.363 | -0.014 | -0.010 | 0.006 |
| H25 | 0.845 | -4.737 | -4.624 | 0.001 | -0.008 | -0.001 |

# C=C/C=C(\C(=O)Cc1ccccc1)C(=O)OC

Energy above the relaxed shape: 0.661 eV

| atom | x (Å) | y (Å) | z (Å) | Fx (eV/Å) | Fy (eV/Å) | Fz (eV/Å) |
| --- | --- | --- | --- | --- | --- | --- |
| C1 | 2.260 | 3.320 | 1.520 | -0.979 | 0.001 | -0.925 |
| C2 | 1.606 | 2.714 | 0.515 | 0.142 | -0.534 | 0.120 |
| C3 | 1.749 | 1.268 | 0.232 | 1.319 | 2.592 | 1.995 |
| C4 | 1.168 | 0.595 | -0.729 | -0.923 | -1.547 | -1.148 |
| C5 | 0.145 | 1.179 | -1.678 | 1.862 | 0.555 | 0.133 |
| O6 | 0.355 | 2.278 | -2.155 | -0.296 | -0.068 | 0.053 |
| C7 | -1.060 | 0.394 | -1.979 | -1.434 | 0.235 | -0.277 |
| C8 | -1.735 | -0.109 | -0.734 | 0.604 | -2.960 | -0.987 |
| C9 | -2.200 | 0.702 | 0.227 | -0.285 | 2.882 | 0.833 |
| C10 | -2.782 | 0.267 | 1.414 | 0.395 | -0.523 | -0.465 |
| C11 | -2.902 | -1.079 | 1.649 | 0.305 | -1.506 | -1.409 |
| C12 | -2.455 | -2.015 | 0.634 | 0.103 | 3.083 | 0.685 |
| C13 | -1.852 | -1.514 | -0.522 | -0.560 | 0.305 | 0.811 |
| C14 | 1.471 | -0.849 | -0.836 | -2.153 | -2.140 | -4.202 |
| O15 | 1.134 | -1.548 | -1.851 | 0.984 | 2.172 | 2.539 |
| O16 | 2.045 | -1.397 | 0.178 | 1.126 | -0.803 | 1.554 |
| C17 | 2.377 | -2.823 | 0.058 | -0.807 | 1.147 | 1.484 |
| H18 | 2.893 | 2.729 | 2.111 | 0.908 | -0.451 | 0.956 |
| H19 | 2.110 | 4.366 | 1.747 | 0.141 | -0.092 | -0.042 |
| H20 | 0.968 | 3.287 | -0.113 | -0.435 | 0.262 | -0.411 |
| H21 | 2.442 | 0.783 | 0.920 | -0.217 | -0.196 | -0.294 |
| H22 | -0.811 | -0.423 | -2.655 | 0.023 | 0.024 | 0.096 |
| H23 | -1.733 | 1.098 | -2.481 | 0.095 | -0.226 | -0.140 |
| H24 | -2.084 | 1.794 | 0.075 | -0.149 | -0.647 | 0.141 |
| H25 | -3.075 | 0.982 | 2.135 | -0.343 | 0.523 | 0.579 |
| H26 | -3.357 | -1.443 | 2.551 | -0.039 | -0.122 | 0.217 |
| H27 | -2.516 | -3.042 | 0.815 | -0.165 | -1.386 | 0.141 |
| H28 | -1.478 | -2.216 | -1.237 | 0.211 | -0.104 | -0.432 |
| H29 | 1.448 | -3.371 | -0.051 | 0.051 | -0.139 | 0.012 |
| H30 | 2.886 | -3.042 | 1.013 | -0.271 | -0.005 | -0.695 |
| H31 | 2.986 | -2.941 | -0.790 | 0.784 | -0.332 | -0.921 |